# Bonds broken and formed, computed (isolated molecules, 298.15 K, bond dissociation enthalpies in kcal/mol, machine-learned potential, ±0.5 kcal/mol)

C=CCOC(=O)CCC + Br → C=CCOC(=O)CBr + CC; broken C-C in C=CCOC(=O)CCC 85.6, Br-H in Br 87.2; formed C-Br in C=CCOC(=O)CBr 63.0, C-H in CC 101.0; ΔH 172.8 - 164.0 = 8.8 kcal/mol

C=CCOC(=O)CCN + CCl → C=CCOC(=O)CCC + NCl; broken C-N in C=CCOC(=O)CCN 86.9, C-Cl in CCl 83.6; formed C-C in C=CCOC(=O)CCC 89.7, N-Cl in NCl 61.3; ΔH 170.5 - 151.0 = 19.5 kcal/mol

C=CCOC(=O)CCO + Br → C=CCOC(=O)CCBr + O; broken C-O in C=CCOC(=O)CCO 96.3, Br-H in Br 87.2; formed C-Br in C=CCOC(=O)CCBr 70.5, O-H in O 118.6; ΔH 183.5 - 189.1 = -5.6 kcal/mol